## Computed bond lengths and angles (gas phase, atoms numbered as in the SMILES, hydrogens last)

### Clc1ccc(CCC[C@@H]2CO2)cc1

bond: length (Å)
- Cl1-C2: 1.734
- C2:C3: 1.388
- C3:C4: 1.389
- C4:C5: 1.396
- C5-C6: 1.505
- C6-C7: 1.533
- C7-C8: 1.526
- C8-C9: 1.500
- C9-C10: 1.460
- C10-O11: 1.431
- C5:C12: 1.394
- C12:C13: 1.391
- C13:C2: 1.387
- O11-C9: 1.436

angle: value (degrees)
- Cl1-C2-C3: 119.5
- Cl1-C2-C13: 119.5
- C3-C2-C13: 121.0
- C2-C3-C4: 119.0
- C3-C4-C5: 121.3
- C4-C5-C6: 120.4
- C4-C5-C12: 118.4
- C6-C5-C12: 121.2
- C5-C6-C7: 112.6
- C6-C7-C8: 113.9
- C7-C8-C9: 112.9
- C8-C9-C10: 121.9
- C8-C9-O11: 117.1
- C10-C9-O11: 59.2

### FC(F)(F)CCCC1CC1

bond: length (Å)
- F1-C2: 1.340
- C2-F3: 1.341
- C2-F4: 1.340
- C2-C5: 1.502
- C5-C6: 1.521
- C6-C7: 1.523
- C7-C8: 1.504
- C8-C9: 1.502
- C9-C10: 1.506
- C10-C8: 1.500

angle: value (degrees)
- F1-C2-F3: 107.0
- F1-C2-F4: 107.0
- F1-C2-C5: 111.5
- F3-C2-F4: 106.9
- F3-C2-C5: 112.0
- F4-C2-C5: 112.1
- C2-C5-C6: 112.9
- C5-C6-C7: 111.8
- C6-C7-C8: 112.1
- C7-C8-C9: 119.0
- C7-C8-C10: 119.9
- C9-C8-C10: 60.2
- C8-C9-C10: 59.8
- C9-C10-C8: 60.0

### FC(F)(F)CCCOc1ccccc1

bond: length (Å)
- F1-C2: 1.338
- C2-F3: 1.340
- C2-F4: 1.342
- C2-C5: 1.501
- C5-C6: 1.522
- C6-C7: 1.511
- C7-O8: 1.418
- O8-C9: 1.363
- C9:C10: 1.391
- C10:C11: 1.395
- C11:C12: 1.386
- C12:C13: 1.394
- C13:C14: 1.384
- C14:C9: 1.396

angle: value (degrees)
- F1-C2-F3: 107.1
- F1-C2-F4: 107.0
- F1-C2-C5: 111.6
- F3-C2-F4: 106.9
- F3-C2-C5: 112.0
- F4-C2-C5: 112.0
- C2-C5-C6: 112.3
- C5-C6-C7: 111.7
- C6-C7-O8: 107.4
- C7-O8-C9: 117.4
- O8-C9-C10: 124.3
- O8-C9-C14: 115.6
- C10-C9-C14: 120.2
- C9-C10-C11: 119.3